Calculated isomers (isolated molecules, 298.15 K):

**C8H12N2S (±0.2 kcal/mol)**

isomer              enthalpy above the lowest of these (kcal/mol)
C/N=C(\CN)Cc1cccs1  1.6
C/N=C(/CN)Cc1cccs1  0.0

**C5H9NO3Si (±0.2 kcal/mol)**

isomer                             enthalpy above the lowest of these (kcal/mol)
O=C(O)C[C@@H]1NC(=O)[C@H]1[SiH3]   0.0
O=C(O)C[C@@H]1NC(=O)[C@@H]1[SiH3]  0.8

**C7H9N3OS (±0.5 kcal/mol)**

isomer                           enthalpy above the lowest of these (kcal/mol)
CSc1ncc(NC(C)=O)cn1              2.9
CSc1cnc(NC(C)=O)nc1              0.0
CC(=O)c1cnc(S)c(CN)n1            14.6
CSc1cnc(NC(C)=O)cn1              1.5
C1C[C@@H]2CSc3n[nH]nc3[C@@H]2O1  36.1

**C7H8F4OS (±0.2 kcal/mol)**

isomer                        enthalpy above the lowest of these (kcal/mol)
C=C[C@@H](CF)S/C=C\OC(F)(F)F  0.0
C=C[C@@H](CF)S/C=C/OC(F)(F)F  0.9

**C6H10N2O2 (±0.2 kcal/mol)**

isomer                              enthalpy above the lowest of these (kcal/mol)
NC[C@@H]1C[C@H]1/C=C/[N+](=O)[O-]   1.3
NC[C@@H]1C[C@@H]1/C=C\[N+](=O)[O-]  2.7
NC[C@@H]1C[C@H]1/C=C\[N+](=O)[O-]   0.9
NC[C@@H]1C[C@@H]1/C=C/[N+](=O)[O-]  0.0

**C5H10ClNO3S (±0.5 kcal/mol)**

isomer                        enthalpy above the lowest of these (kcal/mol)
CS(=O)(=O)N1CCO[C@@H](Cl)C1   17.1
CN(CS(C)(=O)=O)C(=O)CCl       8.4
CNC(=O)[C@@H](CCl)S(C)(=O)=O  0.0
CN(CCl)C(=O)CS(C)(=O)=O       4.6

**C13H18F2N2O5S2 (±0.3 kcal/mol)**

isomer                                                   enthalpy above the lowest of these (kcal/mol)
NS(=O)(=O)[C@@H]1CCOC[C@](NS(=O)(=O)c2ccccc2)(C(F)F)C1   0.7
NS(=O)(=O)[C@@H]1CCOC[C@@](NS(=O)(=O)c2ccccc2)(C(F)F)C1  0.0

**C9H13N2O2P (±0.6 kcal/mol)**

isomer                              enthalpy above the lowest of these (kcal/mol)
CN(C)C[P@@H]c1ccc([N+](=O)[O-])cc1  130.0
CC(=O)Nc1cccnc1P(C)(C)=O            0.0